Bonds broken and formed, computed (gas phase, 298.15 K, bond dissociation enthalpies in kJ/mol, ±3 kJ/mol):

CC(=O)Nc1cc(OC(=O)c2ccccn2)ccn1 + methane (C) -> ethane (CC) + O=CNc1cc(OC(=O)c2ccccn2)ccn1
Broken: C-C in CC(=O)Nc1cc(OC(=O)c2ccccn2)ccn1 371, C-H in methane (C) 438
Formed: C-C in ethane (CC) 377, C-H in O=CNc1cc(OC(=O)c2ccccn2)ccn1 394
ΔH = 809 - 771 = 38 kJ/mol

CC(=O)Nc1ccc(CN)c(C(N)=O)c1 + water (O) -> NCO + CC(=O)Nc1cccc(C(N)=O)c1
Broken: C-C in CC(=O)Nc1ccc(CN)c(C(N)=O)c1 404, O-H in water (O) 496
Formed: C-O in NCO 387, C-H in CC(=O)Nc1cccc(C(N)=O)c1 467
ΔH = 900 - 854 = 46 kJ/mol